**Bonds broken and formed, calculated (isolated molecules, 298.15 K, bond dissociation enthalpies in kJ/mol, from a machine-learned potential, ±2 kJ/mol)**

NC(=O)CCCCCCl + CCl → CC(CCl)CCCC(N)=O + Cl; broken C-H in NC(=O)CCCCCCl 410.7, C-Cl in CCl 349.7; formed C-C in CC(CCl)CCCC(N)=O 365.8, H-Cl in Cl 431.1; ΔH 760.4 - 796.9 = -36.5 kJ/mol

NCCCCCCBr + Br → BrCCCCCBr + CN; broken C-C in NCCCCCCBr 342.7, Br-H in Br 364.7; formed C-Br in BrCCCCCBr 298.7, C-H in CN 387.8; ΔH 707.4 - 686.5 = 20.9 kJ/mol

NCCCCCCC1CC1 + OO → OCCC1CC1 + NCCCCO; broken C-C in NCCCCCCC1CC1 369.6, O-O in OO 209.5; formed C-O in OCCC1CC1 395.8, C-O in NCCCCO 407.6; ΔH 579.1 - 803.4 = -224.3 kJ/mol

NCCCCCCCN + Br → NCCCCCCCBr + N; broken C-N in NCCCCCCCN 356.0, Br-H in Br 364.7; formed C-Br in NCCCCCCCBr 297.1, N-H in N 448.6; ΔH 720.7 - 745.7 = -25.0 kJ/mol

O=C(O)CCCCCC(=O)O + CCl → CCCCCC(=O)O + O=C(O)CCl; broken C-C in O=C(O)CCCCCC(=O)O 358.4, C-Cl in CCl 349.7; formed C-C in CCCCCC(=O)O 373.7, C-Cl in O=C(O)CCl 317.5; ΔH 708.1 - 691.2 = 16.9 kJ/mol

O=C(O)CCCCCC1CC1 + S → O=C(O)CCCS + CCC1CC1; broken C-C in O=C(O)CCCCCC1CC1 372.2, S-H in S 380.5; formed C-S in O=C(O)CCCS 315.3, C-H in CCC1CC1 424.2; ΔH 752.7 - 739.5 = 13.2 kJ/mol

O=C(O)CCCCCF + C → CF + CCCCCC(=O)O; broken F-C in O=C(O)CCCCCF 469.7, C-H in C 438.0; formed F-C in CF 461.5, C-H in CCCCCC(=O)O 424.0; ΔH 907.7 - 885.5 = 22.2 kJ/mol